Computed reaction enthalpies from bond strengths (gas phase, 298.15 K, bond dissociation enthalpies in kcal/mol, ±0.5 kcal/mol):

C#CCNCN(C)C + water (O) → hydroxyacetylene (C#CO) + CNCN(C)C
Broken: C-C in C#CCNCN(C)C 117.2, O-H in water (O) 118.6
Formed: C-O in hydroxyacetylene (C#CO) 122.4, C-H in CNCN(C)C 92.5
ΔH = 235.8 - 214.9 = 20.9 kcal/mol

N#Cc1cc([N+](=O)[O-])no1 + water (O) → N#CO + O=[N+]([O-])c1ccon1
Broken: C-C in N#Cc1cc([N+](=O)[O-])no1 132.6, O-H in water (O) 118.6
Formed: C-O in N#CO 117.6, C-H in O=[N+]([O-])c1ccon1 119.9
ΔH = 251.2 - 237.5 = 13.7 kcal/mol